**Calculated bond lengths and angles (gas phase, atoms numbered as in the SMILES, hydrogens last)**

CC(=O)NCNC(=O)CS

| bond | length (Å) |
| --- | --- |
| C1-C2 | 1.506 |
| C2=O3 | 1.219 |
| C2-N4 | 1.364 |
| N4-C5 | 1.441 |
| C5-N6 | 1.445 |
| N6-C7 | 1.349 |
| C7=O8 | 1.222 |
| C7-C9 | 1.519 |
| C9-S10 | 1.809 |

| angle | value (degrees) |
| --- | --- |
| C1-C2-O3 | 122.4 |
| C1-C2-N4 | 115.9 |
| O3-C2-N4 | 121.7 |
| C2-N4-C5 | 119.2 |
| N4-C5-N6 | 113.3 |
| C5-N6-C7 | 119.0 |
| N6-C7-O8 | 122.7 |
| N6-C7-C9 | 117.5 |
| O8-C7-C9 | 119.8 |
| C7-C9-S10 | 117.5 |

C[Si](C)(C)[C@H]1SCCC[C@@H]1CN

| bond | length (Å) |
| --- | --- |
| C1-Si2 | 1.867 |
| Si2-C3 | 1.867 |
| Si2-C4 | 1.875 |
| Si2-C5 | 1.905 |
| C5-S6 | 1.819 |
| S6-C7 | 1.805 |
| C7-C8 | 1.518 |
| C8-C9 | 1.522 |
| C9-C10 | 1.530 |
| C10-C11 | 1.530 |
| C11-N12 | 1.463 |
| C10-C5 | 1.541 |

| angle | value (degrees) |
| --- | --- |
| C1-Si2-C3 | 109.7 |
| C1-Si2-C4 | 110.4 |
| C1-Si2-C5 | 109.4 |
| C3-Si2-C4 | 106.8 |
| C3-Si2-C5 | 109.6 |
| C4-Si2-C5 | 111.0 |
| Si2-C5-S6 | 105.7 |
| Si2-C5-C10 | 115.7 |
| S6-C5-C10 | 111.3 |
| C5-S6-C7 | 99.9 |
| S6-C7-C8 | 112.1 |
| C7-C8-C9 | 111.7 |
| C8-C9-C10 | 114.1 |
| C9-C10-C11 | 109.4 |

Nc1cccc(OCCO)n1

| bond | length (Å) |
| --- | --- |
| N1-C2 | 1.378 |
| C2:C3 | 1.393 |
| C3:C4 | 1.388 |
| C4:C5 | 1.384 |
| C5:C6 | 1.394 |
| C6-O7 | 1.345 |
| O7-C8 | 1.437 |
| C8-C9 | 1.516 |
| C9-O10 | 1.410 |
| C6:N11 | 1.326 |
| N11:C2 | 1.341 |

| angle | value (degrees) |
| --- | --- |
| N1-C2-C3 | 121.8 |
| N1-C2-N11 | 115.8 |
| C3-C2-N11 | 122.4 |
| C2-C3-C4 | 117.8 |
| C3-C4-C5 | 120.5 |
| C4-C5-C6 | 117.0 |
| C5-C6-O7 | 116.9 |
| C5-C6-N11 | 123.7 |
| O7-C6-N11 | 119.4 |
| C6-O7-C8 | 119.4 |
| O7-C8-C9 | 114.1 |
| C8-C9-O10 | 114.1 |
| C6-N11-C2 | 118.5 |

COC(=O)c1nnc2cnnc(P(C)C)c2c1OC

| bond | length (Å) |
| --- | --- |
| C1-O2 | 1.435 |
| O2-C3 | 1.328 |
| C3=O4 | 1.207 |
| C3-C5 | 1.495 |
| C5:N6 | 1.357 |
| N6:N7 | 1.298 |
| N7:C8 | 1.358 |
| C8:C9 | 1.420 |
| C9:N10 | 1.302 |
| N10:N11 | 1.370 |
| N11:C12 | 1.316 |
| C12-P13 | 1.850 |
| P13-C14 | 1.828 |
| P13-C15 | 1.842 |
| C12:C16 | 1.442 |
| C16:C17 | 1.413 |
| C17-O18 | 1.332 |
| O18-C19 | 1.432 |
| C17:C5 | 1.391 |
| C16:C8 | 1.395 |

| angle | value (degrees) |
| --- | --- |
| C1-O2-C3 | 114.4 |
| O2-C3-O4 | 124.7 |
| O2-C3-C5 | 112.2 |
| O4-C3-C5 | 123.1 |
| C3-C5-N6 | 113.4 |
| C3-C5-C17 | 123.1 |
| N6-C5-C17 | 123.3 |
| C5-N6-N7 | 121.2 |
| N6-N7-C8 | 118.2 |
| N7-C8-C9 | 117.6 |
| N7-C8-C16 | 124.8 |
| C9-C8-C16 | 117.6 |
| C8-C9-N10 | 123.4 |
| C9-N10-N11 | 119.2 |

NN/C(=N/c1nnc[nH]1)[C@H]1SCc2ccccc2[C@@H]1C(F)(F)F

| bond | length (Å) |
| --- | --- |
| N1-N2 | 1.403 |
| N2-C3 | 1.348 |
| C3=N4 | 1.297 |
| N4-C5 | 1.372 |
| C5:N6 | 1.316 |
| N6:N7 | 1.385 |
| N7:C8 | 1.303 |
| C8:N9 | 1.360 |
| C3-C10 | 1.526 |
| C10-S11 | 1.815 |
| S11-C12 | 1.829 |
| C12-C13 | 1.501 |
| C13:C14 | 1.395 |
| C14:C15 | 1.389 |
| C15:C16 | 1.390 |
| C16:C17 | 1.389 |
| C17:C18 | 1.394 |
| C18-C19 | 1.506 |
| C19-C20 | 1.525 |
| C20-F21 | 1.341 |
| C20-F22 | 1.329 |
| C20-F23 | 1.339 |
| N9:C5 | 1.365 |
| C19-C10 | 1.539 |
| C18:C13 | 1.399 |

| angle | value (degrees) |
| --- | --- |
| N1-N2-C3 | 121.8 |
| N2-C3-N4 | 117.7 |
| N2-C3-C10 | 115.8 |
| N4-C3-C10 | 126.4 |
| C3-N4-C5 | 122.9 |
| N4-C5-N6 | 132.2 |
| N4-C5-N9 | 118.4 |
| N6-C5-N9 | 109.4 |
| C5-N6-N7 | 107.6 |
| N6-N7-C8 | 107.1 |
| N7-C8-N9 | 110.5 |
| C8-N9-C5 | 105.3 |
| C3-C10-S11 | 114.1 |
| C3-C10-C19 | 108.4 |

CC(=O)Nc1n[nH]cc1Cc1nnc(N(C)C)[nH]1

| bond | length (Å) |
| --- | --- |
| C1-C2 | 1.506 |
| C2=O3 | 1.221 |
| C2-N4 | 1.360 |
| N4-C5 | 1.407 |
| C5:N6 | 1.329 |
| N6:N7 | 1.341 |
| N7:C8 | 1.349 |
| C8:C9 | 1.379 |
| C9-C10 | 1.499 |
| C10-C11 | 1.490 |
| C11:N12 | 1.302 |
| N12:N13 | 1.394 |
| N13:C14 | 1.311 |
| C14-N15 | 1.380 |
| N15-C16 | 1.452 |
| N15-C17 | 1.453 |
| C14:N18 | 1.362 |
| C9:C5 | 1.409 |
| N18:C11 | 1.365 |

| angle | value (degrees) |
| --- | --- |
| C1-C2-O3 | 121.4 |
| C1-C2-N4 | 115.4 |
| O3-C2-N4 | 123.2 |
| C2-N4-C5 | 124.3 |
| N4-C5-N6 | 118.2 |
| N4-C5-C9 | 128.8 |
| N6-C5-C9 | 112.9 |
| C5-N6-N7 | 103.6 |
| N6-N7-C8 | 113.3 |
| N7-C8-C9 | 106.9 |
| C8-C9-C10 | 126.9 |
| C8-C9-C5 | 103.3 |
| C10-C9-C5 | 129.8 |
| C9-C10-C11 | 112.1 |